Bond dissociation enthalpies, calculated (isolated molecules, 298.15 K, from a machine-learned potential, ±0.5 kcal/mol)

CCC1COC(SC)C1

| bond | radicals formed | bond dissociation enthalpy (kcal/mol) |
| --- | --- | --- |
| C-S | CCC1C[CH]OC1 + C[S] | 70.4 |
| C-S | CCC1COC([S])C1 + methyl radical ([CH3]) | 75.1 |
| C-C | ethyl radical ([CH2]C) + CSC1C[CH]CO1 | 87.0 |
| C-C | methyl radical ([CH3]) + [CH2]C1COC(SC)C1 | 90.0 |
| C-H | CCC1CO[C](SC)C1 + hydrogen atom ([H]) | 91.6 |
| C-H | [CH2]SC1CC(CC)CO1 + hydrogen atom ([H]) | 94.6 |
| C-H | CCC1[CH]OC(SC)C1 + hydrogen atom ([H]) | 94.7 |
| C-H | CC[C]1COC(SC)C1 + hydrogen atom ([H]) | 96.7 |
| C-H | CCC1[CH]C(SC)OC1 + hydrogen atom ([H]) | 97.8 |
| C-H | C[CH]C1COC(SC)C1 + hydrogen atom ([H]) | 98.8 |
| C-H | [CH2]CC1COC(SC)C1 + hydrogen atom ([H]) | 101.5 |

CC(C)CNCC1CC1

| bond | radicals formed | bond dissociation enthalpy (kcal/mol) |
| --- | --- | --- |
| C-N | CC(C)C[NH] + [CH2]C1CC1 | 79.6 |
| C-C | isopropyl radical (C[CH]C) + [CH2]NCC1CC1 | 80.1 |
| C-N | [CH2]C(C)C + [NH]CC1CC1 | 82.8 |
| C-C | methyl radical ([CH3]) + C[CH]CNCC1CC1 | 88.6 |
| C-C | [CH2]NCC(C)C + [CH]1CC1 | 90.9 |
| C-H | CC(C)CN[CH]C1CC1 + hydrogen atom ([H]) | 91.2 |
| C-H | CC(C)[CH]NCC1CC1 + hydrogen atom ([H]) | 91.8 |
| N-H | CC(C)C[N]CC1CC1 + hydrogen atom ([H]) | 93.6 |
| C-H | C[C](C)CNCC1CC1 + hydrogen atom ([H]) | 96.8 |
| C-H | [CH2]C(C)CNCC1CC1 + hydrogen atom ([H]) | 101.7 |
| C-H | CC(C)CNC[C]1CC1 + hydrogen atom ([H]) | 107.0 |
| C-H | CC(C)CNCC1[CH]C1 + hydrogen atom ([H]) | 109.1 |

CSc1cccc(O)n1

| bond | radicals formed | bond dissociation enthalpy (kcal/mol) |
| --- | --- | --- |
| C-S | methyl radical ([CH3]) + Oc1cccc([S])n1 | 72.3 |
| C-S | C[S] + Oc1ccc[c]n1 | 85.0 |
| O-H | CSc1cccc([O])n1 + hydrogen atom ([H]) | 92.8 |
| C-H | [CH2]Sc1cccc(O)n1 + hydrogen atom ([H]) | 94.6 |
| C-H | CSc1c[c]cc(O)n1 + hydrogen atom ([H]) | 112.5 |
| C-O | CSc1ccc[c]n1 + hydroxyl radical ([OH]) | 114.8 |
| C-H | CSc1[c]ccc(O)n1 + hydrogen atom ([H]) | 115.2 |
| C-H | CSc1cc[c]c(O)n1 + hydrogen atom ([H]) | 115.8 |

O=C(CC1CCC1)CC(O)C(F)(F)F

| bond | radicals formed | bond dissociation enthalpy (kcal/mol) |
| --- | --- | --- |
| C-C | [CH2]C(=O)CC1CCC1 + O[CH]C(F)(F)F | 83.4 |
| C-C | [CH2]C(=O)CC(O)C(F)(F)F + [CH]1CCC1 | 84.8 |
| C-C | O=[C]CC(O)C(F)(F)F + [CH2]C1CCC1 | 85.7 |
| C-C | O=[C]CC1CCC1 + [CH2]C(O)C(F)(F)F | 86.0 |
| C-H | O=C([CH]C1CCC1)CC(O)C(F)(F)F + hydrogen atom ([H]) | 90.3 |
| C-H | O=C(C[C](O)C(F)(F)F)CC1CCC1 + hydrogen atom ([H]) | 93.9 |
| C-H | O=C([CH]C(O)C(F)(F)F)CC1CCC1 + hydrogen atom ([H]) | 94.5 |
| C-C | O=C(C[CH]O)CC1CCC1 + F[C](F)F | 94.7 |
| C-O | O=C(C[CH]C(F)(F)F)CC1CCC1 + hydroxyl radical ([OH]) | 97.0 |
| C-H | O=C(C[C]1CCC1)CC(O)C(F)(F)F + hydrogen atom ([H]) | 98.4 |
| C-H | O=C(CC1C[CH]C1)CC(O)C(F)(F)F + hydrogen atom ([H]) | 100.1 |
| C-H | O=C(CC1[CH]CC1)CC(O)C(F)(F)F + hydrogen atom ([H]) | 100.4 |
| O-H | [O]C(CC(=O)CC1CCC1)C(F)(F)F + hydrogen atom ([H]) | 109.1 |
| C-F | O=C(CC1CCC1)CC(O)[C](F)F + fluorine atom ([F]) | 127.6 |

C=CN1CCC(C(C)(C)C)CC1

| bond | radicals formed | bond dissociation enthalpy (kcal/mol) |
| --- | --- | --- |
| C-C | C=CN1CC[CH]CC1 + tert-butyl radical (C[C](C)C) | 84.1 |
| C-C | C=CN1CCC([C](C)C)CC1 + methyl radical ([CH3]) | 85.8 |
| C-H | C=CN1[CH]CC(C(C)(C)C)CC1 + hydrogen atom ([H]) | 91.1 |
| C-N | vinyl radical ([CH]=C) + CC(C)(C)C1CC[N]CC1 | 97.2 |
| C-H | C=CN1CC[C](C(C)(C)C)CC1 + hydrogen atom ([H]) | 97.8 |
| C-H | C=CN1C[CH]C(C(C)(C)C)CC1 + hydrogen atom ([H]) | 99.4 |
| C-H | [CH2]C(C)(C)C1CCN(C=C)CC1 + hydrogen atom ([H]) | 101.7 |
| C-H | C=[C]N1CCC(C(C)(C)C)CC1 + hydrogen atom ([H]) | 107.0 |
| C-H | [CH]=CN1CCC(C(C)(C)C)CC1 + hydrogen atom ([H]) | 112.3 |

C=C(O)Cc1ccc(N)cc1

| bond | radicals formed | bond dissociation enthalpy (kcal/mol) |
| --- | --- | --- |
| C-H | C=C(O)[CH]c1ccc(N)cc1 + hydrogen atom ([H]) | 83.4 |
| O-H | C=C([O])Cc1ccc(N)cc1 + hydrogen atom ([H]) | 84.9 |
| C-C | C=[C]O + [CH2]c1ccc(N)cc1 | 89.0 |
| N-H | C=C(O)Cc1ccc([NH])cc1 + hydrogen atom ([H]) | 90.4 |
| C-C | [CH2]C(=C)O + Nc1cc[c]cc1 | 91.7 |
| C-N | C=C(O)Cc1cc[c]cc1 + amino radical ([NH2]) | 104.0 |
| C-O | C=[C]Cc1ccc(N)cc1 + hydroxyl radical ([OH]) | 109.6 |
| C-H | C=C(O)Cc1[c]cc(N)cc1 + hydrogen atom ([H]) | 112.6 |
| C-H | C=C(O)Cc1c[c]c(N)cc1 + hydrogen atom ([H]) | 113.1 |
| C-H | [CH]=C(O)Cc1ccc(N)cc1 + hydrogen atom ([H]) | 113.5 |

CC(=O)CC(O)C(F)(F)F

| bond | radicals formed | bond dissociation enthalpy (kcal/mol) |
| --- | --- | --- |
| C-C | [CH2]C(C)=O + O[CH]C(F)(F)F | 83.6 |
| C-C | acetyl radical (C[C]=O) + [CH2]C(O)C(F)(F)F | 86.1 |
| C-C | methyl radical ([CH3]) + O=[C]CC(O)C(F)(F)F | 87.2 |
| C-C | CC(=O)C[CH]O + F[C](F)F | 94.3 |
| C-H | CC(=O)C[C](O)C(F)(F)F + hydrogen atom ([H]) | 94.3 |
| C-H | CC(=O)[CH]C(O)C(F)(F)F + hydrogen atom ([H]) | 95.0 |
| C-H | [CH2]C(=O)CC(O)C(F)(F)F + hydrogen atom ([H]) | 96.4 |
| C-O | CC(=O)C[CH]C(F)(F)F + hydroxyl radical ([OH]) | 96.7 |
| O-H | CC(=O)CC([O])C(F)(F)F + hydrogen atom ([H]) | 109.6 |
| C-F | CC(=O)CC(O)[C](F)F + fluorine atom ([F]) | 127.6 |

NS(=O)(=O)C1CNOC1

| bond | radicals formed | bond dissociation enthalpy (kcal/mol) |
| --- | --- | --- |
| C-S | N[S](=O)=O + [CH]1CNOC1 | 74.7 |
| N-S | amino radical ([NH2]) + O=[S](=O)C1CNOC1 | 78.0 |
| N-H | NS(=O)(=O)C1C[N]OC1 + hydrogen atom ([H]) | 80.3 |
| C-H | NS(=O)(=O)C1[CH]ONC1 + hydrogen atom ([H]) | 94.0 |
| C-H | NS(=O)(=O)C1[CH]NOC1 + hydrogen atom ([H]) | 95.2 |
| C-H | NS(=O)(=O)[C]1CNOC1 + hydrogen atom ([H]) | 99.0 |
| N-H | [NH]S(=O)(=O)C1CNOC1 + hydrogen atom ([H]) | 106.9 |